Calculated reaction energies (gas phase, 298.15 K, ±4 kJ/mol)

reaction: type | reaction enthalpy (kJ/mol) | Gibbs energy of reaction (kJ/mol)
- CP(CN)C(C)(CF)C1(N)CC(NS(=O)(=O)c2csnn2)C1 + methane, C → CC(CF)P(C)CN + CC1(N)CC(NS(=O)(=O)c2csnn2)C1: exchange of groups with methane | 16.4 | -5.0
- CP(CN)C(C)(CF)C1(N)CC(NS(=O)(=O)c2csnn2)C1 + chlorine, ClCl → CP(CN)C(C)(CF)C1(N)CC(NS(=O)(=O)c2csnn2)C1Cl + hydrogen chloride, Cl: chlorination of a saturated carbon | -119.4 | -118.1
- CP(CN)C1SCOCC1C(F)(F)F + chlorine, ClCl → CP(CN)C1(Cl)SCOCC1C(F)(F)F + hydrogen chloride, Cl: chlorination of a saturated carbon | -102.0 | -97.0
- CP(CN)C1SCOCC1C(F)(F)F + chlorine, ClCl → CP(CN)C1SC(Cl)OCC1C(F)(F)F + hydrogen chloride, Cl: chlorination of a saturated carbon | -124.3 | -123.5
- CP(CN)c1ccoc1 + chlorine, ClCl → NCP(CCl)c1ccoc1 + hydrogen chloride, Cl: chlorination of a saturated carbon | -104.6 | -102.3
- CP(CN)c1ccoc1 + chlorine, ClCl → CP(CN)c1coc(Cl)c1 + hydrogen chloride, Cl: chlorination of the aromatic ring | -109.9 | -106.1
- CP(CNC(=O)C1CCCNc2nonc21)c1cc[nH]n1 + chlorine, ClCl → CP(CNC(=O)C1CCCNc2nonc21)c1n[nH]cc1Cl + hydrogen chloride, Cl: chlorination of the aromatic ring | -86.4 | -84.3
- CP(CNC(=O)C1CCCNc2nonc21)c1cc[nH]n1 + chlorine, ClCl → CP(CNC(=O)C1CCC(Cl)Nc2nonc21)c1cc[nH]n1 + hydrogen chloride, Cl: chlorination of a saturated carbon | -138.9 | -135.4
- CP(CNCc1cnnc2nn[nH]c12)c1cnnnc1 + methane, C → CNCP(C)c1cnnnc1 + Cc1cnnc2nn[nH]c12: exchange of groups with methane | 20.1 | 2.9
- CP(CNCc1cnnc2nn[nH]c12)c1cnnnc1 + chlorine, ClCl → ClCP(CNCc1cnnc2nn[nH]c12)c1cnnnc1 + hydrogen chloride, Cl: chlorination of a saturated carbon | -105.8 | -101.5
- CP(CNO)C1(N)CSCN1 + chlorine, ClCl → CP(CNO)C1(N)NCSC1Cl + hydrogen chloride, Cl: chlorination of a saturated carbon | -102.3 | -104.3
- CP(CNO)C1(N)CSCN1 + chlorine, ClCl → NC1(P(CCl)CNO)CSCN1 + hydrogen chloride, Cl: chlorination of a saturated carbon | -98.2 | -102.3
- CP(CNO)c1nnn[nH]1 + chlorine, ClCl → ONCP(CCl)c1nnn[nH]1 + hydrogen chloride, Cl: chlorination of a saturated carbon | -103.1 | -100.2
- CP(CNO)c1nnn[nH]1 + chlorine, ClCl → CP(c1nnn[nH]1)C(Cl)NO + hydrogen chloride, Cl: chlorination of a saturated carbon | -123.8 | -121.7